Bond dissociation enthalpies, calculated (isolated molecules, 298.15 K, from a machine-learned potential, ±2 kJ/mol)

**CN1CCNCC1**

bond,radicals formed,bond dissociation enthalpy (kJ/mol)
N-H,CN1CC[N]CC1 + [H] (hydrogen atom),398
C-H,CN1C[CH]NCC1 + [H] (hydrogen atom),389
C-H,[CH2]N1CCNCC1 + [H] (hydrogen atom),388
C-H,CN1[CH]CNCC1 + [H] (hydrogen atom),388
C-N,[CH3] (methyl radical) + C1CNCC[N]1,334

**CON1CCN(S)CC1**

bond,radicals formed,bond dissociation enthalpy (kJ/mol)
C-H,[CH2]ON1CCN(S)CC1 + [H] (hydrogen atom),415
C-H,CON1[CH]CN(S)CC1 + [H] (hydrogen atom),403
C-H,CON1C[CH]N(S)CC1 + [H] (hydrogen atom),396
S-H,CON1CCN([S])CC1 + [H] (hydrogen atom),297
N-S,CON1CC[N]CC1 + [SH] (sulfanyl radical),262
N-O,C[O] (methoxy radical) + SN1CC[N]CC1,233
C-O,[CH3] (methyl radical) + [O]N1CCN(S)CC1,230

**CSN1CCN(C)CC1**

bond,radicals formed,bond dissociation enthalpy (kJ/mol)
C-H,CSN1C[CH]N(C)CC1 + [H] (hydrogen atom),390
C-H,[CH2]SN1CCN(C)CC1 + [H] (hydrogen atom),389
C-H,CSN1[CH]CN(C)CC1 + [H] (hydrogen atom),388
C-H,[CH2]N1CCN(SC)CC1 + [H] (hydrogen atom),385
C-N,CSN1CC[N]CC1 + [CH3] (methyl radical),334
N-S,C[S] + CN1CC[N]CC1,256
C-S,[CH3] (methyl radical) + CN1CCN([S])CC1,238